Computed positions (Å), molecules relaxed and distorted. Atoms in the order of the SMILES, hydrogens last

COc1ccc(-c2cccc(/C=C/F)c2)cc1

7.950 eV higher:
atom,x (Å),y (Å),z (Å)
C1,-2.399,-4.797,-0.483
O2,-0.870,-4.467,-0.490
C3,-0.689,-3.115,-0.235
C4,0.671,-2.816,-0.393
C5,1.381,-1.613,-0.168
C6,0.436,-0.728,0.186
C7,0.816,0.699,0.423
C8,2.094,1.019,1.101
C9,2.636,2.172,1.386
C10,1.706,3.445,0.907
C11,0.631,3.085,0.268
C12,-0.022,4.289,-0.103
C13,-1.006,4.253,-1.151
F14,-1.649,5.445,-1.631
C15,0.114,1.870,-0.026
C16,-1.018,-1.015,0.281
C17,-1.434,-2.276,0.116
H18,-2.839,-4.260,-1.132
H19,-2.422,-5.964,-0.542
H20,-2.587,-4.623,0.430
H21,1.464,-3.527,-0.746
H22,2.349,-1.269,-0.198
H23,2.599,0.153,1.240
H24,3.511,2.426,1.803
H25,1.963,4.345,1.054
H26,0.187,5.292,0.240
H27,-1.218,3.495,-1.863
H28,-0.738,1.598,-0.437
H29,-1.684,-0.214,0.521
H30,-2.524,-2.245,0.129

Relaxed:
atom,x (Å),y (Å),z (Å)
C1,-2.281,-4.836,-0.449
O2,-0.907,-4.521,-0.559
C3,-0.549,-3.233,-0.313
C4,0.812,-2.948,-0.430
C5,1.274,-1.666,-0.198
C6,0.399,-0.631,0.154
C7,0.900,0.737,0.403
C8,2.113,0.943,1.068
C9,2.567,2.230,1.319
C10,1.825,3.329,0.905
C11,0.619,3.150,0.224
C12,-0.123,4.331,-0.232
C13,-0.984,4.325,-1.243
F14,-1.632,5.443,-1.607
C15,0.165,1.849,-0.007
C16,-0.955,-0.935,0.266
C17,-1.438,-2.221,0.038
H18,-2.877,-4.258,-1.157
H19,-2.365,-5.892,-0.683
H20,-2.647,-4.656,0.563
H21,1.485,-3.744,-0.711
H22,2.330,-1.456,-0.313
H23,2.681,0.091,1.418
H24,3.499,2.378,1.849
H25,2.184,4.330,1.098
H26,0.065,5.273,0.267
H27,-1.239,3.480,-1.865
H28,-0.778,1.694,-0.515
H29,-1.652,-0.162,0.564
H30,-2.493,-2.417,0.145

NC(=O)/C=C(/O)CO

0.225 eV higher:
atom,x (Å),y (Å),z (Å)
N1,-0.807,-1.518,2.333
C2,-0.394,-0.538,1.470
O3,-0.037,0.586,1.854
C4,-0.447,-0.907,0.067
C5,-0.092,-0.088,-0.915
O6,-0.090,-0.485,-2.228
C7,0.476,1.309,-0.713
O8,0.937,1.865,-1.999
H9,-0.988,-2.433,2.039
H10,-0.733,-1.267,3.324
H11,-0.790,-1.896,-0.244
H12,0.228,0.274,-2.741
H13,1.277,1.379,0.024
H14,-0.358,1.988,-0.347
H15,1.861,1.847,-1.981

Relaxed:
atom,x (Å),y (Å),z (Å)
N1,-0.797,-1.494,2.346
C2,-0.394,-0.530,1.468
O3,-0.038,0.574,1.860
C4,-0.440,-0.923,0.059
C5,-0.049,-0.091,-0.920
O6,-0.116,-0.487,-2.200
C7,0.461,1.323,-0.727
O8,0.903,1.838,-1.986
H9,-0.992,-2.428,2.046
H10,-0.724,-1.294,3.325
H11,-0.805,-1.903,-0.217
H12,0.229,0.254,-2.724
H13,1.246,1.346,0.022
H14,-0.345,1.956,-0.366
H15,1.860,1.859,-1.987

O=C(O)N1CCN([N+](=O)[O-])CC1

Relaxed:
atom,x (Å),y (Å),z (Å)
O1,-2.526,2.125,0.474
C2,-1.404,1.884,0.856
O3,-0.665,2.777,1.560
N4,-0.732,0.730,0.633
C5,0.572,0.405,1.176
C6,1.468,-0.149,0.083
N7,0.781,-1.263,-0.565
N8,1.595,-1.999,-1.428
O9,1.038,-2.662,-2.284
O10,2.796,-1.960,-1.224
C11,-0.527,-0.933,-1.129
C12,-1.401,-0.372,-0.024
H13,-1.233,3.551,1.641
H14,1.022,1.295,1.600
H15,0.461,-0.344,1.966
H16,1.697,0.633,-0.649
H17,2.394,-0.514,0.511
H18,-0.417,-0.199,-1.934
H19,-0.968,-1.837,-1.533
H20,-1.612,-1.160,0.705
H21,-2.338,-0.009,-0.434

0.262 eV higher:
atom,x (Å),y (Å),z (Å)
O1,-2.526,2.125,0.474
C2,-1.404,1.884,0.856
O3,-0.665,2.777,1.560
N4,-0.732,0.730,0.633
C5,0.572,0.405,1.176
C6,1.542,-0.178,0.118
N7,0.781,-1.263,-0.565
N8,1.595,-1.999,-1.428
O9,1.038,-2.662,-2.284
O10,2.796,-1.960,-1.224
C11,-0.527,-0.933,-1.129
C12,-1.401,-0.372,-0.024
H13,-1.233,3.551,1.641
H14,1.022,1.295,1.600
H15,0.461,-0.344,1.966
H16,1.697,0.633,-0.649
H17,2.394,-0.514,0.511
H18,-0.417,-0.199,-1.934
H19,-0.968,-1.837,-1.533
H20,-1.612,-1.160,0.705
H21,-2.338,-0.009,-0.434

O=[N+]([O-])O[C@H]1C[C@H](CO)CO1

Relaxed:
atom,x (Å),y (Å),z (Å)
O1,-0.503,2.625,-2.778
N2,-1.089,2.709,-1.731
O3,-2.079,3.325,-1.457
O4,-0.561,2.014,-0.623
C5,0.463,1.050,-0.980
C6,0.982,0.552,0.352
C7,-0.068,-0.499,0.714
C8,0.449,-1.578,1.632
O9,-0.600,-2.518,1.809
C10,-0.478,-1.034,-0.659
O11,-0.086,-0.038,-1.627
H12,1.178,1.532,-1.637
H13,1.087,1.347,1.084
H14,1.954,0.087,0.184
H15,-0.921,-0.011,1.186
H16,1.325,-2.053,1.179
H17,0.750,-1.144,2.591
H18,-0.301,-3.207,2.405
H19,0.050,-1.956,-0.904
H20,-1.548,-1.207,-0.742

5.398 eV higher:
atom,x (Å),y (Å),z (Å)
O1,-0.485,2.642,-2.832
N2,-1.101,2.628,-1.674
O3,-2.149,3.447,-1.381
O4,-0.544,2.106,-0.727
C5,0.512,1.081,-0.950
C6,1.092,0.631,0.327
C7,-0.115,-0.478,0.906
C8,0.422,-1.641,1.623
O9,-0.554,-2.369,1.806
C10,-0.546,-1.043,-0.749
O11,-0.058,-0.004,-1.611
H12,1.147,1.530,-1.658
H13,1.066,1.267,1.027
H14,1.958,0.187,0.101
H15,-0.994,-0.030,1.058
H16,1.287,-2.187,1.116
H17,0.761,-1.209,2.755
H18,-0.336,-3.142,2.467
H19,0.030,-1.878,-0.893
H20,-1.541,-1.173,-0.767